Computed electron affinities of radicals (isolated molecules, 298.15 K, ±0.02 eV)

{"radical": "CCC=CC=C[NH]", "anion": "CCC=CC=C[NH-]", "electron_affinity_ev": 1.384}
{"radical": "O=C[CH]OC=CCc1ccccc1", "anion": "O=C[CH-]OC=CCc1ccccc1", "electron_affinity_ev": 1.946}
{"radical": "COCC([O])(Cc1ccc(C#N)cc1)OC", "anion": "COCC([O-])(Cc1ccc(C#N)cc1)OC", "electron_affinity_ev": 3.027}
{"radical": "O=C[C](C=CC(=O)O)C(F)(F)F", "anion": "O=C[C-](C=CC(=O)O)C(F)(F)F", "electron_affinity_ev": 3.302}
{"radical": "CN(C)c1nccc(C([O])=O)n1", "anion": "CN(C)c1nccc(C(=O)[O-])n1", "electron_affinity_ev": 3.715}
{"radical": "[O]C(=O)C=CC(C=O)C(F)(F)F", "anion": "O=CC(C=CC(=O)[O-])C(F)(F)F", "electron_affinity_ev": 4.067}